## Calculated enthalpies of isomers of C7H8N2O3 (isolated molecules, 298.15 K, machine-learned potential, ±0.5 kcal/mol)

isomer                     ΔH relative to the lowest isomer listed (kcal/mol)
Nc1cncc(CO)c1C(=O)O        0.0
Cc1ccc(NO)cc1[N+](=O)[O-]  105.3
CC(=O)Cc1cc(C(N)=O)no1     26.7
CC(=O)OC[C@@](O)(C#N)CC#N  18.0